Tautomeric equilibria, calculated (isolated molecules, 298.15 K, ±0.5 kcal/mol)

tautomer A	tautomer B	ΔH (A to B) (kcal/mol)	ΔG (A to B) (kcal/mol)	B at equilibrium (%)
CCC1=C(O)OC(C(F)(F)F)C1	CCC1CC(C(F)(F)F)OC1=O	-23.3	-22.4	>99